# Tautomers, calculated (gas phase, 298.15 K, machine-learned potential, ±0.4 kcal/mol)

{"tautomer_a": "CSC(N)C(=O)OCO", "tautomer_b": "CSC(=N)C(O)OCO", "delta_h_a_to_b_kcal_per_mol": 17.6, "delta_g_a_to_b_kcal_per_mol": 17.6}
{"tautomer_a": "CSC(N)C(=O)OCO", "tautomer_b": "CSC(N)=C(O)OCO", "delta_h_a_to_b_kcal_per_mol": 22.2, "delta_g_a_to_b_kcal_per_mol": 22.1}
{"tautomer_a": "CSCOC(=O)C(N)F", "tautomer_b": "CSCOC(O)C(=N)F", "delta_h_a_to_b_kcal_per_mol": 17.4, "delta_g_a_to_b_kcal_per_mol": 17.3}
{"tautomer_a": "CSCOC(=O)C(N)F", "tautomer_b": "CSCOC(O)=C(N)F", "delta_h_a_to_b_kcal_per_mol": 26.7, "delta_g_a_to_b_kcal_per_mol": 26.7}
{"tautomer_a": "CSCOC(=O)C(N)N", "tautomer_b": "CSCOC(O)C(=N)N", "delta_h_a_to_b_kcal_per_mol": 7.9, "delta_g_a_to_b_kcal_per_mol": 8.0}
{"tautomer_a": "CSCOC(=O)C(N)N", "tautomer_b": "CSCOC(O)=C(N)N", "delta_h_a_to_b_kcal_per_mol": 22.5, "delta_g_a_to_b_kcal_per_mol": 22.5}
{"tautomer_a": "CSCOC(=O)C(N)S", "tautomer_b": "CSCOC(O)C(N)=S", "delta_h_a_to_b_kcal_per_mol": 5.5, "delta_g_a_to_b_kcal_per_mol": 6.2}
{"tautomer_a": "CSCOC(=O)C(N)S", "tautomer_b": "CSCOC(O)C(=N)S", "delta_h_a_to_b_kcal_per_mol": 14.8, "delta_g_a_to_b_kcal_per_mol": 15.3}
{"tautomer_a": "CSCOC(=O)C(N)S", "tautomer_b": "CSCOC(O)=C(N)S", "delta_h_a_to_b_kcal_per_mol": 19.7, "delta_g_a_to_b_kcal_per_mol": 20.0}
{"tautomer_a": "N#CC(N)C(=O)OCN", "tautomer_b": "N#CC(=N)C(O)OCN", "delta_h_a_to_b_kcal_per_mol": 20.5, "delta_g_a_to_b_kcal_per_mol": 20.7}
{"tautomer_a": "N#CC(N)C(=O)OCN", "tautomer_b": "N#CC(N)=C(O)OCN", "delta_h_a_to_b_kcal_per_mol": 17.5, "delta_g_a_to_b_kcal_per_mol": 17.5}
{"tautomer_a": "N#CC(N)C(=O)OCS", "tautomer_b": "N#CC(N)=C(O)OCS", "delta_h_a_to_b_kcal_per_mol": 13.5, "delta_g_a_to_b_kcal_per_mol": 13.9}
{"tautomer_a": "N#CC(N)C(=O)OCS", "tautomer_b": "N#CC(=N)C(O)OCS", "delta_h_a_to_b_kcal_per_mol": 20.4, "delta_g_a_to_b_kcal_per_mol": 20.6}